Cube of single atoms of Cl and Na, Na16Cl2, computed:

Start (Å):
Na 2.59 -0.02 -0.01
Na 5.23 -0.08 0.04
Na 5.45 2.26 -0.06
Na 5.47 4.83 -0.03
Na 3.44 5.47 0.05
Na 0.82 5.39 -0.05
Na 0.01 3.71 -0.02
Na 0.01 0.02 4.05
Na 3.81 -0.10 5.55
Na 5.49 0.85 5.56
Na 5.45 3.46 5.42
Na 4.86 5.49 5.53
Na 2.18 5.43 5.49
Na 0.02 5.24 5.42
Na 0.01 2.67 5.40
Cl 5.50 0.03 2.78
Na 5.41 5.42 2.70
Cl 0.05 5.48 2.72

Relaxed: Na16Cl2
Energy released: 1145 kJ/mol, ±2%

Relaxed positions (Å):
Na 2.66 1.18 -0.13
Na 5.09 -1.07 0.88
Na 5.72 2.47 1.35
Na 6.94 5.19 -0.44
Na 3.38 4.97 0.64
Na 0.17 6.34 1.40
Na 0.43 3.12 2.19
Na -0.12 -0.15 2.87
Na 3.19 0.37 3.42
Na 6.41 0.25 4.22
Na 4.97 3.42 4.91
Na 5.19 6.93 6.07
Na 2.42 5.74 4.28
Na -1.11 4.96 4.73
Na 1.23 2.65 5.75
Cl 4.95 -1.72 3.41
Na 6.00 6.12 2.79
Cl -1.73 4.78 2.19

Heated to 2200 K, 1.5 ps at each temperature: Na12Cl2, Na2 and 2 Na

---

Ladder of single atoms of C and Mg, C8Mg8:

Start (Å):
Mg 0.05 -0.03 0.02
Mg 0.00 2.12 0.10
Mg 0.06 4.17 0.03
Mg 0.10 6.39 0.09
Mg -0.04 8.39 -0.03
Mg -0.09 10.56 0.07
Mg 0.02 12.52 0.11
C 4.41 -0.01 0.02
C 4.40 2.07 -0.07
C 4.37 4.20 0.01
C 4.35 6.29 -0.09
C 4.41 8.41 -0.06
C 4.39 10.46 0.05
C 4.34 12.59 0.12
Mg 2.14 6.65 -0.03
C 2.13 10.70 0.01

Relaxed: C8Mg8
Energy released: 49.9 eV, ±2%

Heated to 2200 K, 1.5 ps at each temperature: C8Mg3 and 5 Mg

---

Table of single atoms of Br and K, K11Br11:

Start (Å):
Br -6.32 -4.38 0.02
K -3.38 -4.28 -0.06
Br -0.32 -4.26 0.01
K 2.71 -4.32 0.00
Br 5.74 -4.23 -0.07
K 6.46 -1.81 -0.02
Br 6.37 1.18 -0.06
K 6.28 4.31 0.02
Br 3.41 4.30 -0.09
K 0.26 4.20 0.03
Br -2.76 4.24 0.04
K -5.91 4.27 -0.06
Br -6.47 1.84 0.05
K -6.46 -1.15 0.12
Br -6.43 -4.38 -3.21
K -6.35 -4.22 -6.41
Br -6.43 4.16 -3.29
K -6.41 4.31 -6.31
Br 6.46 -4.37 -3.23
K 6.55 -4.23 -6.38
Br 6.35 4.24 -3.25
K 6.55 4.29 -6.43

Relaxed: K11Br11
Energy released: 253 kcal/mol, ±2%

Heated to 2200 K, 1.5 ps at each temperature: K11Br10 and Br

---

Wheel of single atoms of H, Na and O, Na5H9O13:

Start (Å):
O (5.48, 0.10, 0.03); O (4.97, 1.86, -0.01); O (4.09, 3.34, -0.09); Na (2.76, 4.75, 0.14); O (0.97, 5.31, 0.05); H (-0.86, 5.33, 0.05); H (-2.77, 4.82, -0.00); H (-4.14, 3.41, -0.02); O (-4.92, 1.79, 0.16); H (-5.52, 0.01, 0.00); Na (-5.04, -1.82, -0.05); H (-4.19, -3.38, 0.10); O (-2.70, -4.67, 0.10); H (-0.87, -5.26, -0.03); H (0.84, -5.18, -0.06); O (2.78, -4.78, -0.08); Na (4.12, -3.47, -0.05); O (4.97, -1.94, 0.09); O (-3.79, -0.03, -0.04); Na (-1.88, -0.04, -0.06); O (0.08, -0.04, -0.05); H (1.91, 0.12, -0.05); O (3.65, -0.01, 0.05); O (-0.02, -3.66, 0.05); O (0.02, -1.91, 0.04); Na (-0.01, 1.94, -0.03); H (0.09, 3.67, -0.02)

Relaxed: Na5H6O12, H2 and HO
Energy released: 1196 kcal/mol, ±2%

Heated to 2200 K, 1.5 ps at each temperature: Na5H4O5, H2O, 3 O2, H2 and HO